# Electron affinities of radicals, calculated (gas phase, 298.15 K, from a machine-learned potential, ±2 kJ/mol)

radical	anion	electron affinity (kJ/mol)
CC[N]C(=O)NC(=O)O	CC[N-]C(=O)NC(=O)O	349.8
CCNC(=O)[N]C(=O)O	CCNC(=O)[N-]C(=O)O	368.4
CCNC(=O)NC([O])=O	CCNC(=O)NC(=O)[O-]	408.5